# Conformers, computed (isolated molecules, atoms numbered as in the SMILES, hydrogens last, from a machine-learned potential, ±0.1 kcal/mol)

## CO[C@@H]1[C@@H](CCO)C[C@@H](CS[C@@H]2CC[C@@H]3CCC[C@H]32)N1C(=O)O

{"conformer": "1", "shape": "C1-O2-C3-C4 -179°; C3-C4-C5-C6 -71°; C4-C5-C6-O7 -61°; C5-C6-O7-H33 -180°; C8-C9-C10-S11 57°", "delta_e_kcal_per_mol": 0.00}
{"conformer": "2", "shape": "C1-O2-C3-C4 -87°; C3-C4-C5-C6 -78°; C4-C5-C6-O7 -60°; C5-C6-O7-H33 -66°; C8-C9-C10-S11 -72°", "delta_e_kcal_per_mol": 0.06}
{"conformer": "3", "shape": "C1-O2-C3-C4 -132°; C3-C4-C5-C6 -78°; C4-C5-C6-O7 -67°; C5-C6-O7-H33 73°; C8-C9-C10-S11 -68°", "delta_e_kcal_per_mol": 1.74}
{"conformer": "4", "shape": "C1-O2-C3-C4 62°; C3-C4-C5-C6 -70°; C4-C5-C6-O7 -178°; C5-C6-O7-H33 -62°; C8-C9-C10-S11 59°", "delta_e_kcal_per_mol": 1.94}
{"conformer": "5", "shape": "C1-O2-C3-C4 -134°; C3-C4-C5-C6 -166°; C4-C5-C6-O7 -65°; C5-C6-O7-H33 -177°; C8-C9-C10-S11 -65°", "delta_e_kcal_per_mol": 2.16}

## CO[C@@H]1[C@@H](CCO)C[C@H](CS[C@@H]2CC[C@H]3CCC[C@H]32)N1C(=O)O

{"conformer": "1", "shape": "C1-O2-C3-C4 -179°; C3-C4-C5-C6 -71°; C4-C5-C6-O7 -62°; C5-C6-O7-H33 177°; C8-C9-C10-S11 58°", "delta_e_kcal_per_mol": 0.00}
{"conformer": "2", "shape": "C1-O2-C3-C4 -179°; C3-C4-C5-C6 52°; C4-C5-C6-O7 68°; C5-C6-O7-H33 177°; C8-C9-C10-S11 61°", "delta_e_kcal_per_mol": 0.88}
{"conformer": "3", "shape": "C1-O2-C3-C4 179°; C3-C4-C5-C6 -175°; C4-C5-C6-O7 60°; C5-C6-O7-H33 179°; C8-C9-C10-S11 -173°", "delta_e_kcal_per_mol": 1.12}
{"conformer": "4", "shape": "C1-O2-C3-C4 -179°; C3-C4-C5-C6 -180°; C4-C5-C6-O7 62°; C5-C6-O7-H33 -73°; C8-C9-C10-S11 64°", "delta_e_kcal_per_mol": 1.17}
{"conformer": "5", "shape": "C1-O2-C3-C4 -179°; C3-C4-C5-C6 -173°; C4-C5-C6-O7 -177°; C5-C6-O7-H33 -178°; C8-C9-C10-S11 62°", "delta_e_kcal_per_mol": 1.49}

## CO[C@@H]1[C@@H](CCO)C[C@H](CS[C@H]2CC[C@@H]3CCC[C@@H]32)N1C(=O)O

{"conformer": "1", "shape": "C1-O2-C3-C4 72°; C3-C4-C5-C6 -68°; C4-C5-C6-O7 71°; C5-C6-O7-H33 -70°; C8-C9-C10-S11 73°; hydrogen bond O7-H···O2 1.93 Å", "delta_e_kcal_per_mol": 0.00}
{"conformer": "2", "shape": "C1-O2-C3-C4 178°; C3-C4-C5-C6 -170°; C4-C5-C6-O7 -178°; C5-C6-O7-H33 180°; C8-C9-C10-S11 -171°", "delta_e_kcal_per_mol": 2.13}
{"conformer": "3", "shape": "C1-O2-C3-C4 -165°; C3-C4-C5-C6 -168°; C4-C5-C6-O7 -66°; C5-C6-O7-H33 -177°; C8-C9-C10-S11 179°", "delta_e_kcal_per_mol": 2.62}
{"conformer": "4", "shape": "C1-O2-C3-C4 177°; C3-C4-C5-C6 -76°; C4-C5-C6-O7 -65°; C5-C6-O7-H33 175°; C8-C9-C10-S11 -59°", "delta_e_kcal_per_mol": 3.14}
{"conformer": "5", "shape": "C1-O2-C3-C4 180°; C3-C4-C5-C6 -176°; C4-C5-C6-O7 65°; C5-C6-O7-H33 -69°; C8-C9-C10-S11 -174°", "delta_e_kcal_per_mol": 3.56}